**Bond dissociation enthalpies (calculated, isolated molecules, 298.15 K, ±0.02 eV)**

**C=CN1CCC(Cl)C1**

bond,radicals formed,bond dissociation enthalpy (eV)
C-H,[CH]=CN1CCC(Cl)C1 + [H],4.902
C-H,C=[C]N1CCC(Cl)C1 + [H],4.628
C-H,C=CN1C[CH]C(Cl)C1 + [H],4.233
C-H,C=CN1CC[C](Cl)C1 + [H],4.160
C-N,[CH]=C + ClC1CC[N]C1,4.086
C-H,C=CN1[CH]CC(Cl)C1 + [H],3.902
C-H,C=CN1[CH]C(Cl)CC1 + [H],3.714
C-Cl,C=CN1C[CH]CC1 + [Cl],3.592

**C=CN1CCC(N)C1**

bond,radicals formed,bond dissociation enthalpy (eV)
C-H,[CH]=CN1CCC(N)C1 + [H],4.900
C-H,C=[C]N1CCC(N)C1 + [H],4.615
N-H,C=CN1CCC([NH])C1 + [H],4.340
C-H,C=CN1C[CH]C(N)C1 + [H],4.239
C-N,[CH]=C + NC1CC[N]C1,4.104
C-H,C=CN1CC[C](N)C1 + [H],3.958
C-H,C=CN1[CH]CC(N)C1 + [H],3.854
C-H,C=CN1[CH]C(N)CC1 + [H],3.847
C-N,C=CN1C[CH]CC1 + [NH2],3.671

**C=CN1CCC(OC)C1**

bond,radicals formed,bond dissociation enthalpy (eV)
C-H,[CH]=CN1CCC(OC)C1 + [H],4.898
C-H,C=[C]N1CCC(OC)C1 + [H],4.631
C-H,C=CN1C[CH]C(OC)C1 + [H],4.319
C-N,[CH]=C + COC1CC[N]C1,4.153
C-H,[CH2]OC1CCN(C=C)C1 + [H],4.152
C-H,C=CN1CC[C](OC)C1 + [H],4.126
C-H,C=CN1[CH]CC(OC)C1 + [H],3.901
C-H,C=CN1[CH]C(OC)CC1 + [H],3.794
C-O,C=CN1C[CH]CC1 + C[O],3.683
C-O,C=CN1CCC([O])C1 + [CH3],3.632

**C=CN1CCC(S)C1**

bond,radicals formed,bond dissociation enthalpy (eV)
C-H,[CH]=CN1CCC(S)C1 + [H],4.926
C-H,C=[C]N1CCC(S)C1 + [H],4.631
C-H,C=CN1C[CH]C(S)C1 + [H],4.185
C-N,[CH]=C + SC1CC[N]C1,4.127
C-H,C=CN1CC[C](S)C1 + [H],4.017
C-H,C=CN1[CH]CC(S)C1 + [H],3.914
S-H,C=CN1CCC([S])C1 + [H],3.814
C-H,C=CN1[CH]C(S)CC1 + [H],3.781
C-S,C=CN1C[CH]CC1 + [SH],3.153

**CC(=O)C1CCN(C)C1**

bond,radicals formed,bond dissociation enthalpy (eV)
C-H,CC(=O)C1[CH]CN(C)C1 + [H],4.254
C-H,[CH2]C(=O)C1CCN(C)C1 + [H],4.157
C-H,[CH2]N1CCC(C(C)=O)C1 + [H],4.045
C-H,CC(=O)C1C[CH]N(C)C1 + [H],3.960
C-H,CC(=O)C1[CH]N(C)CC1 + [H],3.873
C-H,CC(=O)[C]1CCN(C)C1 + [H],3.801
C-C,[CH3] + CN1CCC([C]=O)C1,3.655
C-C,C[C]=O + CN1C[CH]CC1,3.522
C-N,CC(=O)C1CC[N]C1 + [CH3],3.391

**CC(=O)C1CCN(S)C1**

bond,radicals formed,bond dissociation enthalpy (eV)
C-H,CC(=O)C1[CH]CN(S)C1 + [H],4.262
C-H,[CH2]C(=O)C1CCN(S)C1 + [H],4.176
C-H,CC(=O)C1C[CH]N(S)C1 + [H],4.012
C-H,CC(=O)C1[CH]N(S)CC1 + [H],3.929
C-H,CC(=O)[C]1CCN(S)C1 + [H],3.818
C-C,[CH3] + O=[C]C1CCN(S)C1,3.681
C-C,C[C]=O + SN1C[CH]CC1,3.512
S-H,CC(=O)C1CCN([S])C1 + [H],3.023
N-S,CC(=O)C1CC[N]C1 + [SH],2.617